Electron affinities of radicals, computed (isolated molecules, 298.15 K, machine-learned potential, ±2 kJ/mol)

radical	anion	electron affinity (kJ/mol)
CC(C)CC(N)C[NH]	CC(C)CC(N)C[NH-]	96.7
CC(C)CC([NH])CN	CC(C)CC([NH-])CN	111.8
COC(=O)[CH]C(O)CS	COC(=O)[CH-]C(O)CS	206.8
NCCC([O])CCN	NCCC([O-])CCN	217.6
COC(=O)CC(O)C[S]	COC(=O)CC(O)C[S-]	243.3
COC(=O)CC([O])CS	COC(=O)CC([O-])CS	245.1
[CH2]S(=O)(=O)c1cnc(OC(C)=O)cn1	[CH2-]S(=O)(=O)c1cnc(OC(C)=O)cn1	261.3
C#CC[CH]C(=O)Br	C#CC[CH-]C(=O)Br	271.3
[CH2]C(=O)Oc1cnc(S(C)(=O)=O)cn1	[CH2-]C(=O)Oc1cnc(S(C)(=O)=O)cn1	284.0
[C]#CCCC(=O)Br	[C-]#CCCC(=O)Br	319.4